## Ladder of single atoms of Be and O, Be9O8, computed

Start (Å):
Be 0.04 0.01 0.08
Be -0.06 1.48 0.06
Be -0.09 3.01 -0.02
Be -0.01 4.42 -0.12
Be -0.02 5.96 -0.07
Be 0.00 7.37 0.03
Be -0.03 8.87 0.15
O 3.14 0.06 -0.01
O 3.03 1.55 0.02
O 3.23 2.98 0.01
O 3.14 4.47 -0.01
O 3.23 6.00 0.01
O 3.07 7.44 0.03
O 3.12 8.81 -0.02
Be 1.55 1.74 -0.03
O 1.63 4.64 -0.01
Be 1.56 7.56 -0.04

Relaxed: Be9O6 and O2 (oxygen)
Energy released: 48.0 eV, ±2%

Heated to 2200 K, 1.5 ps at each temperature: Be5O4, Be3O2 and BeO2